## Calculated geometry (gas phase, Å, at the energy minimum)

38
C11H19F2NO4S
H -1.8186 -1.4850 1.0230
C -0.8429 0.5369 0.2332
F -0.2537 2.6444 -1.3893
C 0.7027 0.7491 -2.4556
H 2.8961 -3.1350 1.1531
C -0.5881 1.4167 -1.9591
H 0.8497 -3.2424 -0.2384
H -3.2581 1.3214 3.2226
O -1.9176 0.5425 1.1054
H -2.8922 2.1744 0.3057
H -0.0066 -0.5270 2.5481
C -3.6389 1.6869 2.2709
H 0.0375 -1.5035 -1.5556
O -1.0706 -1.8444 0.5332
C -0.1193 -0.7917 0.4270
H -0.1734 1.3712 0.4425
O 1.4561 1.7272 -3.1319
H -1.7601 2.5293 1.6204
H 1.5291 2.4851 -2.5430
C 0.6943 -0.7065 1.7324
C 2.3424 -2.2298 0.9063
N 1.4727 -1.8942 2.0289
H 3.2318 0.4602 -2.9374
C -2.5210 1.8259 1.2699
C 1.5427 -0.0291 -1.4222
H 1.3761 0.1428 1.6806
H 3.0716 -1.4240 0.7921
H 0.3999 0.0158 -3.2028
H 0.8319 -2.6644 2.1827
H 2.2210 -2.7392 -1.1997
H -1.2097 1.6406 -2.8236
H -4.1108 2.6542 2.4349
F 1.9473 0.8982 -0.4505
C 1.5634 -2.4307 -0.3879
S 3.0237 -0.6661 -2.2456
C 0.7473 -1.1918 -0.7866
O -1.3627 0.6899 -1.0911
H -4.3930 0.9922 1.9070
SMILES: CCO[C@@H]1O[C@@H](F)[C@@H](O)[C@](F)(S)[C@H]2CCNC[C@@]12O

38
C11H19F2NO4S
O -0.5785 2.6211 -0.6822
H -1.1926 -2.1848 2.6612
O 1.6004 0.4986 -0.1172
O 1.0213 -1.2020 -1.4876
C -2.0399 -1.7095 2.1581
H 2.6909 -2.9990 -2.3927
F 2.0023 2.4697 -1.1639
O -1.8811 0.1383 -0.7676
S 0.5077 1.9345 3.0850
C -0.9572 -1.8675 0.0291
C 0.2971 2.5112 0.4234
H 1.4421 -2.7103 -3.6086
C -0.6426 0.2204 1.3587
H -2.9394 -1.9926 2.7039
H 2.8960 -0.5285 -2.0278
C -0.7407 -0.3457 -0.0781
H 1.6153 -0.2544 -3.2179
C -0.4222 1.7443 1.5321
H -2.9441 -1.8932 0.3538
H 0.3791 3.2661 3.1423
H -1.7712 0.1675 3.1971
N -2.1150 -2.2535 0.8115
H 0.2370 -0.2616 1.7949
H -2.7583 0.2672 1.7447
C 2.0106 -0.9684 -2.4880
C 1.6234 1.8541 0.0372
H 0.2855 0.6768 -1.6987
C 0.5344 -0.0469 -0.9207
F -1.6421 2.3858 1.6682
C 2.3282 -2.2920 -3.1360
H 2.3973 2.0767 0.7655
H 0.5223 3.5117 0.8039
C -1.8715 -0.1975 2.1737
H -0.0691 -2.3223 0.4701
H -1.7860 1.0945 -0.8522
H 3.0991 -2.1603 -3.8937
H -0.0758 3.0117 -1.4034
H -1.0623 -2.2600 -0.9780
SMILES: CCO[C@@H]1O[C@@H](F)[C@@H](O)[C@](F)(S)[C@H]2CCNC[C@]12O

42
C12H24N2O3S
H -2.1856 3.5287 0.9634
O 1.0194 -1.3974 -1.6477
C 2.7770 -3.6295 1.9489
C 1.8005 -3.7946 0.8118
N -0.8740 -0.0875 -2.2437
H -2.9266 -1.0286 -0.4254
C 0.7769 -2.5387 -0.9032
C -0.8873 1.1238 0.6091
H -0.0746 2.3549 -1.9042
C 1.1184 2.6159 0.6025
C -0.3720 2.5373 0.2688
H 2.9483 -4.5884 2.4352
H -1.6520 2.9649 -1.4438
H -2.5993 1.1527 -0.7267
H 0.2195 -0.8175 -3.6422
H 0.9363 0.5968 -1.6141
H -3.0246 1.3055 0.9879
H 3.7281 -3.2480 1.5840
H 2.1817 -4.5001 0.0654
O -0.3864 -0.0656 -3.5832
N -2.4746 -0.6489 0.3937
H 1.7169 1.9770 -0.0473
H 0.9999 -3.3982 -1.5420
H -0.7427 4.5386 1.0066
H 0.8027 -0.2482 0.6650
C -2.3527 0.8208 0.2809
H -0.9532 -1.4662 1.5857
C -1.1286 -1.2140 0.5396
H 1.3027 2.3135 1.6354
H 0.8371 -4.1665 1.1691
H -0.7982 1.0524 1.7006
H 1.4771 3.6389 0.4822
H -1.4380 -0.9294 -2.1681
H -0.2360 3.9990 -1.2958
C -1.1156 3.5271 1.1720
S -0.9798 -2.7554 -0.4184
H 2.3845 -2.9330 2.6874
H -0.9736 3.2818 2.2258
O 1.6268 -2.5203 0.2029
C 0.2472 -0.2017 -1.3547
C -0.1299 -0.1268 0.1167
C -0.5956 2.9750 -1.1801
SMILES: CCO[C@@H]1O[C@@H](NO)[C@@H]2[C@@H](NC[C@@H]2C(C)(C)C)S1